Computed exchange of bromine for chlorine with Cl by substituent (gas phase, 298.15 K, machine-learned potential, ±0.5 kcal/mol)

substituent,molecule,product,reaction enthalpy (kcal/mol)
chloro,CCC(Cl)Br,CCC(Cl)Cl + Br,1.4
benzyl,CCC(Br)Cc1ccccc1,CCC(Cl)Cc1ccccc1 + Br,1.9
isopropyl,CCC(Br)C(C)C,CCC(Cl)C(C)C + Br,1.9
4-fluorophenyl,CCC(Br)c1ccc(F)cc1,CCC(Cl)c1ccc(F)cc1 + Br,2.2
silyl,CCC([SiH3])Br,CCC([SiH3])Cl + Br,2.9